Enthalpies of isomers (calculated, isolated molecules, 298.15 K)

**C7H11N5O (±0.2 kcal/mol)**

| isomer | relative enthalpy (kcal/mol) |
| --- | --- |
| CN/C(=N/OC)c1cnncc1N | 1.8 |
| CN/C(=N\OC)c1cnncc1N | 0.0 |

**C4H10N2O (±0.17 kcal/mol)**

| isomer | relative enthalpy (kcal/mol) |
| --- | --- |
| C/N=C(/N)CCO | 4.5 |
| C/N=C(\N)CCO | 0.0 |

**C10H14N2O (±0.2 kcal/mol)**

| isomer | relative enthalpy (kcal/mol) |
| --- | --- |
| CN(C)/C=C(/O)Cc1ccncc1 | 4.5 |
| CN(C)/C=C(\O)Cc1ccncc1 | 0.0 |

**C11H14N2 (±0.6 kcal/mol)**

| isomer | relative enthalpy (kcal/mol) |
| --- | --- |
| CC#C[C@@H]1[C@@H](C)[C@@H](C#CN)[C@@H]2N[C@H]12 | 96.2 |
| Nc1ccc(N2C[C@@H]2C2CC2)cc1 | 41.5 |
| C#CC[C@@H](CN)Cc1ccncc1 | 40.9 |
| C=C[C@@H](N/C=C\N)c1ccccc1 | 28.1 |
| C=CCC/N=C/c1ccc(N)cc1 | 17.4 |
| c1ccn(CCCn2cccc2)c1 | 14.2 |
| Cc1ccc2c(N(C)C)c[nH]c2c1 | 3.6 |
| CC(C)CNc1cccc(C#N)c1 | 0.0 |

**C6H11NO4 (±0.5 kcal/mol)**

| isomer | relative enthalpy (kcal/mol) |
| --- | --- |
| CO/C=N/OC(=O)CCOC | 57.4 |
| CN(C)CC(=O)OCC(=O)O | 0.0 |

**C3H5ClFNO (±0.3 kcal/mol)**

| isomer | relative enthalpy (kcal/mol) |
| --- | --- |
| N=C(CF)OCCl | 5.3 |
| N=C(CCl)OCF | 0.0 |